## Enthalpies of isomers of C10H12N2O7S2 (computed, isolated molecules, 298.15 K, machine-learned potential, ±0.3 kcal/mol)

isomer	ΔH relative to the lowest isomer listed (kcal/mol)
NS(=O)(=O)c1ncc(C(=O)CO[C@@]23OCO[C@H]2CCS3)o1	11.1
NS(=O)(=O)c1ncc(C(=O)CO[C@@]23OCO[C@@H]2CCS3)o1	0.0